Computed conformers (isolated molecules, atoms numbered as in the SMILES, hydrogens last, machine-learned potential, ±0.1 kcal/mol):

C=CC[C@@H]1CC[C@H]1C#N

| conformer | shape | relative energy (kcal/mol) |
| --- | --- | --- |
| 1 | C1-C2-C3-C4 -116°; C2-C3-C4-C5 169° | 0.00 |
| 2 | C1-C2-C3-C4 115°; C2-C3-C4-C5 -69° | 0.06 |
| 3 | C1-C2-C3-C4 -117°; C2-C3-C4-C5 -67° | 0.34 |
| 4 | C1-C2-C3-C4 120°; C2-C3-C4-C5 172° | 0.41 |
| 5 | C1-C2-C3-C4 -4°; C2-C3-C4-C5 -72° | 0.56 |

C=CC[C@@H]1CC[C@@H]1C(=C)C

| conformer | shape | relative energy (kcal/mol) |
| --- | --- | --- |
| 1 | C1-C2-C3-C4 116°; C2-C3-C4-C5 -74°; C6-C7-C8-C9 1° | 0.00 |
| 2 | C1-C2-C3-C4 -119°; C2-C3-C4-C5 -75°; C6-C7-C8-C9 1° | 0.34 |
| 3 | C1-C2-C3-C4 -125°; C2-C3-C4-C5 -176°; C6-C7-C8-C9 -6° | 0.89 |
| 4 | C1-C2-C3-C4 110°; C2-C3-C4-C5 179°; C6-C7-C8-C9 -10° | 0.95 |
| 5 | C1-C2-C3-C4 114°; C2-C3-C4-C5 -63°; C6-C7-C8-C9 -9° | 1.19 |

C=CC[C@@H]1CC[C@H]1C(=C)C

| conformer | shape | relative energy (kcal/mol) |
| --- | --- | --- |
| 1 | C1-C2-C3-C4 -118°; C2-C3-C4-C5 -66°; C6-C7-C8-C9 116° | 0.00 |
| 2 | C1-C2-C3-C4 120°; C2-C3-C4-C5 172°; C6-C7-C8-C9 -117° | 0.19 |
| 3 | C1-C2-C3-C4 -2°; C2-C3-C4-C5 -72°; C6-C7-C8-C9 116° | 0.22 |
| 4 | C1-C2-C3-C4 -121°; C2-C3-C4-C5 172°; C6-C7-C8-C9 -134° | 0.82 |
| 5 | C1-C2-C3-C4 -117°; C2-C3-C4-C5 171°; C6-C7-C8-C9 53° | 1.13 |

C=CC[C@@H]1CC[C@@H]1C(C)C

| conformer | shape | relative energy (kcal/mol) |
| --- | --- | --- |
| 1 | C1-C2-C3-C4 117°; C2-C3-C4-C5 -75°; C6-C7-C8-C9 61° | 0.00 |
| 2 | C1-C2-C3-C4 -130°; C2-C3-C4-C5 -178°; C6-C7-C8-C9 176° | 1.19 |
| 3 | C1-C2-C3-C4 106°; C2-C3-C4-C5 179°; C6-C7-C8-C9 176° | 1.59 |
| 4 | C1-C2-C3-C4 128°; C2-C3-C4-C5 41°; C6-C7-C8-C9 -178° | 1.90 |
| 5 | C1-C2-C3-C4 116°; C2-C3-C4-C5 -63°; C6-C7-C8-C9 -176° | 2.05 |

C=CC[C@@H]1CC[C@@H]1C(N)=O

| conformer | shape | relative energy (kcal/mol) |
| --- | --- | --- |
| 1 | C1-C2-C3-C4 3°; C2-C3-C4-C5 -180°; C6-C7-C8-N9 171°; C7-C8-N9-H22 169° | 0.00 |
| 2 | C1-C2-C3-C4 -126°; C2-C3-C4-C5 -177°; C6-C7-C8-N9 164°; C7-C8-N9-H22 18° | 0.35 |
| 3 | C1-C2-C3-C4 113°; C2-C3-C4-C5 -68°; C6-C7-C8-N9 160°; C7-C8-N9-H22 -10° | 0.99 |
| 4 | C1-C2-C3-C4 -119°; C2-C3-C4-C5 -179°; C6-C7-C8-N9 154°; C7-C8-N9-H22 167° | 0.99 |
| 5 | C1-C2-C3-C4 114°; C2-C3-C4-C5 176°; C6-C7-C8-N9 149°; C7-C8-N9-H22 -14° | 1.15 |

C=CC[C@@H]1CC[C@H]1C(N)=O

| conformer | shape | relative energy (kcal/mol) |
| --- | --- | --- |
| 1 | C1-C2-C3-C4 -119°; C2-C3-C4-C5 171°; C6-C7-C8-N9 -169°; C7-C8-N9-H22 -16° | 0.00 |
| 2 | C1-C2-C3-C4 10°; C2-C3-C4-C5 177°; C6-C7-C8-N9 -126°; C7-C8-N9-H22 -14° | 0.85 |
| 3 | C1-C2-C3-C4 116°; C2-C3-C4-C5 -68°; C6-C7-C8-N9 -128°; C7-C8-N9-H22 1° | 1.23 |
| 4 | C1-C2-C3-C4 116°; C2-C3-C4-C5 -69°; C6-C7-C8-N9 -51°; C7-C8-N9-H22 175° | 1.60 |